# Calculated bond strengths (isolated molecules, 298.15 K, ±2 kJ/mol)

## C1CC2CSCNC2N1

bond: radicals formed; bond dissociation enthalpy (kJ/mol)
- C-H: C1CC2CSCN[C]2N1 + [H]; 374.3
- C-H: [CH]1CC2CSCNC2N1 + [H]; 376.1
- C-H: [CH]1NC2NCCC2CS1 + [H]; 378.8
- C-H: [CH]1SCNC2NCCC12 + [H]; 386.2
- N-H: C1CC2CSC[N]C2N1 + [H]; 394.0
- N-H: C1CC2CSCNC2[N]1 + [H]; 395.0
- C-H: C1C[C]2CSCNC2N1 + [H]; 397.1
- C-H: [CH]1CNC2NCSCC12 + [H]; 406.4

## C1CC2CSNC2CN1

- N-H: C1CC2CS[N]C2CN1 + [H]; 337.2
- C-H: [CH]1SNC2CNCCC12 + [H]; 383.9
- C-H: [CH]1NCCC2CSNC12 + [H]; 384.2
- C-H: [CH]1CC2CSNC2CN1 + [H]; 387.3
- C-H: C1CC2CSN[C]2CN1 + [H]; 402.8
- N-H: C1CC2CSNC2C[N]1 + [H]; 403.0
- C-H: C1C[C]2CSNC2CN1 + [H]; 409.9
- C-H: [CH]1CNCC2NSCC12 + [H]; 418.4